Geometry of C1=CN(c2cccs2)CC1, C8H9NS, calculated (isolated molecules, Å, at the energy minimum):

Rotational constants (GHz): 3.178, 0.770, 0.628

19
C8H9NS
S -2.375 -0.515 0.644
C 1.465 0.426 -0.273
C 0.555 2.607 -0.517
H 0.769 -2.202 0.079
C -0.672 -0.612 0.346
C -0.397 1.787 -0.065
H -1.206 -3.909 0.398
N 0.105 0.524 0.267
C 1.883 1.891 -0.485
H 1.434 -0.119 -1.223
H 0.413 3.643 -0.773
H 2.463 2.013 -1.398
H 2.494 2.250 0.345
H -1.444 1.996 0.090
H -3.491 -2.681 0.807
H 2.113 -0.112 0.416
C -1.328 -2.837 0.435
C -0.255 -1.916 0.256
C -2.526 -2.232 0.651